Bond dissociation enthalpies (computed, isolated molecules, 298.15 K, ±2 kJ/mol)

**NS(=O)(=O)C1CCC1O**

bond,radicals formed,bond dissociation enthalpy (kJ/mol)
N-S,amino radical ([NH2]) + O=[S](=O)C1CCC1O,327.3
C-S,N[S](=O)=O + OC1[CH]CC1,330.2
C-H,NS(=O)(=O)C1CC[C]1O + hydrogen atom ([H]),399.2
C-O,NS(=O)(=O)C1[CH]CC1 + hydroxyl radical ([OH]),412.5
C-H,NS(=O)(=O)C1[CH]CC1O + hydrogen atom ([H]),418.0
C-H,NS(=O)(=O)C1C[CH]C1O + hydrogen atom ([H]),421.4
C-H,NS(=O)(=O)[C]1CCC1O + hydrogen atom ([H]),423.5
O-H,NS(=O)(=O)C1CCC1[O] + hydrogen atom ([H]),443.4
N-H,[NH]S(=O)(=O)C1CCC1O + hydrogen atom ([H]),451.1

**NS(=O)(=O)C1CCCC1**

bond,radicals formed,bond dissociation enthalpy (kJ/mol)
C-S,N[S](=O)=O + [CH]1CCCC1,308.3
N-S,amino radical ([NH2]) + O=[S](=O)C1CCCC1,324.3
C-H,NS(=O)(=O)C1[CH]CCC1 + hydrogen atom ([H]),403.1
C-H,NS(=O)(=O)[C]1CCCC1 + hydrogen atom ([H]),403.4
C-H,NS(=O)(=O)C1C[CH]CC1 + hydrogen atom ([H]),407.4
N-H,[NH]S(=O)(=O)C1CCCC1 + hydrogen atom ([H]),442.7

**NS(=O)(=O)C1CCCN1**

bond,radicals formed,bond dissociation enthalpy (kJ/mol)
C-S,N[S](=O)=O + [CH]1CCCN1,288.6
N-S,amino radical ([NH2]) + O=[S](=O)C1CCCN1,296.0
C-H,NS(=O)(=O)[C]1CCCN1 + hydrogen atom ([H]),372.7
C-H,NS(=O)(=O)C1CC[CH]N1 + hydrogen atom ([H]),386.1
N-H,NS(=O)(=O)C1CCC[N]1 + hydrogen atom ([H]),395.8
C-H,NS(=O)(=O)C1[CH]CCN1 + hydrogen atom ([H]),406.0
C-H,NS(=O)(=O)C1C[CH]CN1 + hydrogen atom ([H]),409.4
N-H,[NH]S(=O)(=O)C1CCCN1 + hydrogen atom ([H]),443.0